## Interaction energies (computed, isolated molecules, molecules kept rigid in the shapes that they have in contact, zero with the same shapes far apart, machine-learned potential, ±0.1 kcal/mol)

### C[C@@H](O)Br and c1cc[nH]c1, Br···N

distance (Å),energy (kcal/mol)
3.06,-4.9
3.26,-8.4
3.46,-9.2
3.66,-8.7
3.86,-7.7
4.16,-6.1
4.46,-4.7
4.96,-2.9
5.46,-1.9
6.46,-0.8
7.46,-0.4
9.46,-0.1

### CC[C@@H](O)CO and COC=O, H···O

distance (Å),energy (kcal/mol)
1.59,-2.0
1.79,-5.0
1.99,-5.7
2.19,-5.3
2.39,-4.6
2.69,-3.5
2.99,-2.6
3.49,-1.5
3.99,-0.9
4.99,-0.4
5.99,-0.2
7.99,-0.1